# Calculated reaction energies (isolated molecules, 298.15 K, machine-learned potential, ±0.6 kcal/mol)

{"reaction": "COC(=O)C(C)CCS + water (O) ⇌ CC(CCS)C(=O)O + methanol (CO)", "type": "hydrolysis of the C(=O)-O bond", "reaction_enthalpy_kcal_per_mol": 5.2, "delta_g_kcal_per_mol": 3.6}
{"reaction": "COC(=O)C(C)CCS + chlorine (ClCl) ⇌ COC(=O)C(C)CC(S)Cl + hydrogen chloride (Cl)", "type": "chlorination of a saturated carbon", "reaction_enthalpy_kcal_per_mol": -27.6, "delta_g_kcal_per_mol": -27.2}
{"reaction": "COC(=O)CCC(C)C + chlorine (ClCl) ⇌ COC(=O)C(Cl)CC(C)C + hydrogen chloride (Cl)", "type": "chlorination of a saturated carbon", "reaction_enthalpy_kcal_per_mol": -26.6, "delta_g_kcal_per_mol": -26.2}
{"reaction": "COC(=O)CCC(C)C + water (O) ⇌ CC(C)CCC(=O)O + methanol (CO)", "type": "hydrolysis of the C(=O)-O bond", "reaction_enthalpy_kcal_per_mol": 4.8, "delta_g_kcal_per_mol": 3.5}
{"reaction": "COC(=O)CCC(C)F + chlorine (ClCl) ⇌ COC(=O)CC(Cl)C(C)F + hydrogen chloride (Cl)", "type": "chlorination of a saturated carbon", "reaction_enthalpy_kcal_per_mol": -28.2, "delta_g_kcal_per_mol": -27.5}
{"reaction": "COC(=O)CCC(C)F + chlorine (ClCl) ⇌ CC(F)CCC(=O)OCCl + hydrogen chloride (Cl)", "type": "chlorination of a saturated carbon", "reaction_enthalpy_kcal_per_mol": -28.1, "delta_g_kcal_per_mol": -27.3}
{"reaction": "COC(=O)CCC(C)O + chlorine (ClCl) ⇌ COC(=O)CCC(O)CCl + hydrogen chloride (Cl)", "type": "chlorination of a saturated carbon", "reaction_enthalpy_kcal_per_mol": -29.2, "delta_g_kcal_per_mol": -29.2}
{"reaction": "COC(=O)CCC(C)O ⇌ CC=CCC(=O)OC + water (O)", "type": "loss of water", "reaction_enthalpy_kcal_per_mol": 12.0, "delta_g_kcal_per_mol": -0.4}
{"reaction": "COC(C)CCC(=O)O + chlorine (ClCl) ⇌ CC(CCC(=O)O)OCCl + hydrogen chloride (Cl)", "type": "chlorination of a saturated carbon", "reaction_enthalpy_kcal_per_mol": -31.5, "delta_g_kcal_per_mol": -30.3}
{"reaction": "COC(C)CCC(=O)O + chlorine (ClCl) ⇌ COC(C)CC(Cl)C(=O)O + hydrogen chloride (Cl)", "type": "chlorination of a saturated carbon", "reaction_enthalpy_kcal_per_mol": -25.7, "delta_g_kcal_per_mol": -25.1}
{"reaction": "COC(C)CCC(C)=O + water (O) ⇌ COC(C)CCC(C)(O)O", "type": "hydration of the carbonyl group", "reaction_enthalpy_kcal_per_mol": -5.2, "delta_g_kcal_per_mol": 8.4}
{"reaction": "COC(C)CCC(C)=O + hydroxylamine (NO) ⇌ COC(C)CCC(C)=NO + water (O)", "type": "oxime formation", "reaction_enthalpy_kcal_per_mol": -10.2, "delta_g_kcal_per_mol": -7.9}